# Reaction enthalpies from bond strengths, computed (isolated molecules, 298.15 K, bond dissociation enthalpies in kJ/mol, ±2 kJ/mol)

CCN1CCCC1Br + N (ammonia) → CCN (ethylamine) + BrC1CCCN1; broken C-N in CCN1CCCC1Br 351.4, N-H in N (ammonia) 448.6; formed C-N in CCN (ethylamine) 356.1, N-H in BrC1CCCN1 405.3; ΔH 800.0 - 761.4 = 38.6 kJ/mol